# Computed tautomeric equilibria (isolated molecules, 298.15 K, ±1.2 to 3 kJ/mol)

| tautomer A | tautomer B | ΔH (A to B) (kJ/mol) | ΔG (A to B) (kJ/mol) |
| --- | --- | --- | --- |
| Fc1cc(C(F)(F)F)n[nH]1 | Fc1cc(C(F)(F)F)[nH]n1 | -9 | -10 |
| Fc1cc(=S)[nH][nH]1 | Fc1cc(S)[nH]n1 | -57 | -59 |
| Fc1cc(S)n[nH]1 | Fc1cc(S)[nH]n1 | -15 | -14 |
| FC1=NN=C(S)C1 | Fc1cc(S)[nH]n1 | -67 | -67 |
| FC1=NNC(=S)C1 | Fc1cc(S)[nH]n1 | -31 | -32 |
| Fc1ccn[nH]1 | Fc1cc[nH]n1 | -15 | -15 |
| Fc1ccc(-c2cc(C(F)(F)F)n[nH]2)cc1 | Fc1ccc(-c2cc(C(F)(F)F)[nH]n2)cc1 | 2 | 2 |
| Fc1cc[nH]n1 | Fc1ccn[nH]1 | 15 | 15 |
| N#CCc1cc(-c2ccc([N+](=O)[O-])cc2)n[nH]1 | N#CCc1cc(-c2ccc([N+](=O)[O-])cc2)[nH]n1 | 0 | 0 |
| N#CCc1cc(C2CO2)n[nH]1 | N#CCc1cc(C2CO2)[nH]n1 | -7 | -7 |
| N#CCC1=CC(=CO)N=N1 | N#CCc1cc(C=O)[nH]n1 | -95 | -96 |
| N#CCc1cc(C=O)n[nH]1 | N#CCc1cc(C=O)[nH]n1 | -7 | -8 |
| N#CCC1=CC(C=O)N=N1 | N#CCc1cc(C=O)[nH]n1 | -135 | -132 |